Computed bond lengths and angles (isolated molecules, atoms numbered as in the SMILES, hydrogens last):

COC(=O)CSCCl:

bond: length (Å)
- C1-O2: 1.434
- O2-C3: 1.339
- C3=O4: 1.203
- C3-C5: 1.511
- C5-S6: 1.794
- S6-C7: 1.784
- C7-Cl8: 1.791

angle: value (degrees)
- C1-O2-C3: 114.5
- O2-C3-O4: 123.9
- O2-C3-C5: 110.1
- O4-C3-C5: 126.0
- C3-C5-S6: 115.0
- C5-S6-C7: 100.3
- S6-C7-Cl8: 113.9

N#C[C@@H](O)CCc1ccccc1:

bond: length (Å)
- N1#C2: 1.156
- C2-C3: 1.482
- C3-O4: 1.408
- C3-C5: 1.532
- C5-C6: 1.532
- C6-C7: 1.507
- C7:C8: 1.396
- C8:C9: 1.393
- C9:C10: 1.389
- C10:C11: 1.392
- C11:C12: 1.389
- C12:C7: 1.397

angle: value (degrees)
- N1-C2-C3: 177.6
- C2-C3-O4: 111.1
- C2-C3-C5: 110.4
- O4-C3-C5: 114.2
- C3-C5-C6: 115.3
- C5-C6-C7: 113.8
- C6-C7-C8: 120.8
- C6-C7-C12: 120.5
- C8-C7-C12: 118.6
- C7-C8-C9: 120.7
- C8-C9-C10: 120.1
- C9-C10-C11: 119.6
- C10-C11-C12: 120.1
- C11-C12-C7: 120.8

N#CNC(=O)Nc1ccc(C#N)cc1:

bond: length (Å)
- N1#C2: 1.161
- C2-N3: 1.334
- N3-C4: 1.411
- C4=O5: 1.206
- C4-N6: 1.360
- N6-C7: 1.404
- C7:C8: 1.395
- C8:C9: 1.388
- C9:C10: 1.394
- C10-C11: 1.433
- C11#N12: 1.158
- C10:C13: 1.396
- C13:C14: 1.382
- C14:C7: 1.397

angle: value (degrees)
- N1-C2-N3: 175.2
- C2-N3-C4: 124.3
- N3-C4-O5: 119.4
- N3-C4-N6: 113.2
- O5-C4-N6: 127.4
- C4-N6-C7: 127.0
- N6-C7-C8: 123.4
- N6-C7-C14: 116.5
- C8-C7-C14: 120.1
- C7-C8-C9: 119.2
- C8-C9-C10: 120.9
- C9-C10-C11: 120.2
- C9-C10-C13: 119.7
- C11-C10-C13: 120.1

OB(O)/C=C(/O)Cc1ccco1:

bond: length (Å)
- O1-B2: 1.366
- B2-O3: 1.366
- B2-C4: 1.553
- C4=C5: 1.341
- C5-O6: 1.363
- C5-C7: 1.505
- C7-C8: 1.487
- C8:C9: 1.354
- C9:C10: 1.435
- C10:C11: 1.352
- C11:O12: 1.365
- O12:C8: 1.369

angle: value (degrees)
- O1-B2-O3: 117.5
- O1-B2-C4: 117.0
- O3-B2-C4: 125.5
- B2-C4-C5: 127.0
- C4-C5-O6: 123.9
- C4-C5-C7: 126.5
- O6-C5-C7: 109.6
- C5-C7-C8: 112.6
- C7-C8-C9: 134.6
- C7-C8-O12: 115.6
- C9-C8-O12: 109.8
- C8-C9-C10: 106.6
- C9-C10-C11: 106.3
- C10-C11-O12: 110.2

O=C(NCCO)NCCO:

bond: length (Å)
- O1=C2: 1.235
- C2-N3: 1.358
- N3-C4: 1.456
- C4-C5: 1.521
- C5-O6: 1.407
- C2-N7: 1.358
- N7-C8: 1.456
- C8-C9: 1.521
- C9-O10: 1.407

angle: value (degrees)
- O1-C2-N3: 122.0
- O1-C2-N7: 122.0
- N3-C2-N7: 116.0
- C2-N3-C4: 122.3
- N3-C4-C5: 114.9
- C4-C5-O6: 113.5
- C2-N7-C8: 122.3
- N7-C8-C9: 114.9
- C8-C9-O10: 113.5

CN[C@@H]1c2nc[nH]c2[C@@H](OC)[C@@H]2O[C@@H](SC)C[C@@H]21:

bond: length (Å)
- C1-N2: 1.459
- N2-C3: 1.467
- C3-C4: 1.495
- C4:N5: 1.381
- N5:C6: 1.313
- C6:N7: 1.361
- N7:C8: 1.374
- C8-C9: 1.483
- C9-O10: 1.424
- O10-C11: 1.416
- C9-C12: 1.534
- C12-O13: 1.427
- O13-C14: 1.427
- C14-S15: 1.806
- S15-C16: 1.801
- C14-C17: 1.540
- C17-C18: 1.531
- C18-C3: 1.544
- C8:C4: 1.365
- C18-C12: 1.533

angle: value (degrees)
- C1-N2-C3: 112.8
- N2-C3-C4: 113.3
- N2-C3-C18: 111.7
- C4-C3-C18: 108.2
- C3-C4-N5: 126.4
- C3-C4-C8: 123.0
- N5-C4-C8: 110.5
- C4-N5-C6: 104.8
- N5-C6-N7: 112.2
- C6-N7-C8: 106.8
- N7-C8-C9: 126.2
- N7-C8-C4: 105.6
- C9-C8-C4: 128.1
- C8-C9-O10: 111.8